Distorted molecules, computed positions (Å), displacements from the relaxed shape (Å), forces (eV/Å, ±0.009) and work on the way back, half of force times distance (eV). Atoms in the order of the SMILES, hydrogens last

## C[N+](C)([O-])CCO

atom x y z dx dy dz Fx Fy Fz work
C1 1.048 1.149 0.191 -0.011 -0.036 0.005 -0.494 2.072 1.186 0.032
N2 -0.095 0.463 -0.396 -0.014 0.029 -0.002 0.492 -1.091 0.276 0.020
C3 -1.173 1.378 -0.670 0.023 0.004 -0.012 -0.445 0.705 2.186 0.017
O4 0.295 -0.118 -1.581 -0.020 0.004 0.010 0.136 -0.135 -0.298 0.003
C5 -0.567 -0.588 0.535 -0.006 0.045 -0.010 0.450 -1.111 0.902 0.031
C6 0.444 -1.771 0.677 0.008 -0.005 -0.029 -0.890 1.255 1.601 0.030
O7 0.601 -2.486 -0.463 0.007 0.013 0.012 0.057 -1.303 -0.231 0.010
H8 1.316 1.945 -0.483 -0.010 -0.006 0.052 0.176 0.096 -0.302 0.009
H9 0.777 1.634 1.175 -0.001 0.007 0.034 0.153 -0.672 -0.896 0.018
H10 1.865 0.492 0.314 -0.021 -0.006 0.013 0.594 -0.750 0.018 0.004
H11 -1.504 1.839 0.282 0.018 -0.006 0.014 0.187 -0.014 -0.538 0.002
H12 -1.967 0.833 -1.069 0.029 0.032 0.043 -1.183 -0.943 -0.707 0.047
H13 -0.850 2.084 -1.364 -0.023 -0.026 0.000 0.597 1.160 -0.991 0.022
H14 -1.467 -0.995 0.122 0.005 0.028 0.026 -0.519 -0.144 -0.431 0.009
H15 -0.820 -0.162 1.522 -0.032 0.001 0.018 0.322 0.027 -0.373 0.008
H16 1.372 -1.399 1.090 -0.021 -0.018 0.013 0.571 0.287 -0.010 0.009
H17 0.060 -2.410 1.463 0.015 0.022 -0.013 -0.334 -0.210 0.163 0.006
H18 0.597 -1.789 -1.108 -0.018 0.017 0.062 0.128 0.771 -1.554 0.043

Sum of the work: 0.318 eV. Energy above the relaxed shape: 0.315 eV

## CC#CC[C@@H](C(=O)O)[S@](C)=O

atom x y z dx dy dz Fx Fy Fz work
C1 -0.985 -3.636 -1.975 -0.013 0.014 0.015 0.715 -1.496 -0.192 0.017
C2 -0.969 -2.390 -1.269 0.015 -0.009 0.000 -0.157 0.071 0.257 0.001
C3 -0.986 -1.347 -0.679 0.009 -0.026 0.018 0.255 1.604 0.681 0.014
C4 -0.941 -0.018 0.017 0.035 0.025 0.008 -1.322 -2.064 -0.122 0.049
C5 0.387 0.259 0.616 -0.005 0.025 -0.015 1.038 -1.059 0.880 0.022
C6 1.391 0.787 -0.366 -0.006 -0.013 0.003 0.390 0.495 -0.685 0.005
O7 1.142 0.906 -1.531 0.005 -0.019 0.002 -0.370 -0.109 -0.468 0.000
O8 2.577 1.139 0.108 -0.001 -0.010 -0.034 0.061 -0.048 1.445 0.024
S9 0.251 1.298 2.094 0.005 -0.008 -0.004 -0.079 0.106 -0.039 0.001
C10 -0.182 2.817 1.258 -0.013 -0.021 -0.006 0.292 0.688 0.310 0.010
O11 1.654 1.477 2.570 0.010 0.018 -0.036 0.189 -0.039 0.139 0.002
H12 -0.093 -3.717 -2.611 -0.013 0.012 -0.002 -0.189 -0.035 0.234 -0.001
H13 -1.830 -3.710 -2.638 0.013 0.018 0.000 -0.417 0.010 -0.143 0.003
H14 -0.997 -4.525 -1.298 -0.012 -0.035 0.001 -0.006 0.791 -0.449 0.014
H15 -1.213 0.727 -0.697 0.003 -0.033 -0.009 -0.220 0.646 -0.361 0.009
H16 -1.696 -0.081 0.822 0.040 -0.030 0.027 0.170 0.284 -0.313 0.005
H17 0.812 -0.687 1.030 0.005 -0.007 -0.033 -0.262 0.606 -0.124 0.001
H18 2.502 1.178 1.111 -0.015 -0.010 -0.012 0.297 0.070 -0.766 -0.002
H19 0.624 3.102 0.574 0.005 0.000 0.012 -0.179 -0.193 0.014 0.000
H20 -1.130 2.694 0.740 -0.005 -0.024 -0.016 -0.023 0.080 0.041 0.001
H21 -0.239 3.594 2.039 0.015 -0.001 -0.001 -0.184 -0.411 -0.336 0.001

Sum of the work: 0.178 eV. Energy above the relaxed shape: 0.179 eV

## C=C/C=C(/C(=O)OC)C(=O)C(=C)C

atom x y z dx dy dz Fx Fy Fz work
C1 2.905 1.883 -2.349 0.017 0.016 0.017 -1.842 1.534 -0.249 0.006
C2 2.158 1.033 -1.626 -0.002 0.049 0.045 1.102 -1.776 -0.171 0.048
C3 0.747 1.154 -1.384 -0.001 -0.036 0.041 -0.712 2.545 -1.039 0.067
C4 -0.094 0.360 -0.712 -0.048 -0.008 0.004 3.167 -0.238 -0.789 0.077
C5 -1.441 0.785 -0.612 0.040 0.062 -0.038 0.181 -6.822 2.724 0.260
O6 -1.937 1.765 -0.900 0.037 -0.013 -0.011 -2.666 5.244 -1.607 0.075
O7 -2.135 -0.338 -0.051 0.044 -0.036 0.013 -0.731 2.055 -1.071 0.060
C8 -3.545 -0.066 -0.004 0.035 -0.016 -0.095 -0.582 -0.921 5.522 0.265
C9 0.459 -0.897 -0.126 0.009 0.011 -0.025 -1.336 -0.382 -0.454 0.002
O10 0.783 -1.849 -0.813 -0.058 -0.027 -0.012 0.242 0.366 0.047 0.012
C11 0.476 -0.951 1.318 -0.018 0.066 -0.065 0.948 -2.225 2.958 0.178
C12 0.389 0.102 2.133 0.005 0.021 -0.006 -0.235 0.210 -1.248 -0.005
C13 0.733 -2.343 1.966 0.006 0.046 0.035 -1.320 0.021 -1.303 0.026
H14 3.945 1.802 -2.529 0.005 0.092 0.020 0.697 -0.458 -0.017 0.019
H15 2.423 2.789 -2.793 -0.015 0.023 -0.027 0.431 -0.785 0.507 0.019
H16 2.631 0.076 -1.323 0.012 -0.007 -0.036 -0.266 0.761 0.124 0.006
H17 0.266 2.096 -1.783 -0.025 0.012 0.050 0.634 -0.995 0.378 0.004
H18 -4.008 -1.025 0.477 -0.013 -0.061 -0.021 0.813 1.742 -1.046 0.047
H19 -3.817 0.818 0.769 -0.078 0.036 -0.003 0.866 -1.867 -1.799 0.065
H20 -4.011 0.145 -0.897 0.017 -0.040 -0.027 -0.540 0.412 -2.192 -0.017
H21 0.208 1.053 1.698 -0.026 -0.004 -0.003 -0.036 0.892 -0.107 0.001
H22 0.467 0.045 3.186 0.010 0.021 -0.031 0.042 -0.229 0.751 0.014
H23 0.755 -2.358 3.059 -0.020 0.007 0.041 0.145 0.372 -0.301 0.006
H24 1.612 -2.777 1.527 -0.041 0.027 -0.012 0.635 -0.086 0.102 0.015
H25 -0.064 -3.054 1.639 0.010 0.007 0.015 0.361 0.632 0.279 -0.006

Sum of the work: 1.245 eV. Energy above the relaxed shape: 1.262 eV

## C=CCCOC(=O)/C=C\NC(C)=O

atom x y z dx dy dz Fx Fy Fz work
C1 1.375 -1.560 -2.504 -0.002 0.019 0.014 -2.299 -0.683 -3.288 0.027
C2 2.184 -1.218 -1.580 -0.037 -0.008 -0.023 3.234 1.386 3.118 0.101
C3 3.098 -0.002 -1.629 0.011 -0.009 0.004 -1.852 -0.044 0.220 0.010
C4 2.757 1.005 -0.534 0.005 -0.035 0.036 0.065 2.054 -3.136 0.092
O5 1.434 1.554 -0.830 0.008 0.004 -0.053 -0.286 -1.155 2.053 0.058
C6 0.447 1.032 0.014 0.001 0.018 0.046 0.414 1.042 -2.716 0.053
O7 0.625 0.169 0.832 -0.016 -0.009 -0.002 0.406 -0.272 0.746 0.003
C8 -0.831 1.595 -0.386 0.023 0.024 -0.001 -0.316 -0.095 0.456 0.005
C9 -1.957 1.186 0.230 0.029 0.003 -0.004 -1.870 0.465 0.244 0.027
N10 -2.089 0.269 1.237 -0.047 0.020 0.004 4.078 -1.250 0.556 0.107
C11 -3.240 -0.116 1.863 -0.010 -0.010 0.020 -0.921 0.584 -1.280 0.011
C12 -3.097 -1.219 2.867 -0.013 -0.043 -0.023 2.939 2.505 0.729 0.081
O13 -4.287 0.396 1.505 0.002 -0.004 -0.034 -0.199 -0.357 0.710 0.012
H14 1.273 -1.031 -3.472 -0.011 -0.027 -0.041 0.180 -0.152 0.812 0.016
H15 0.752 -2.424 -2.407 -0.008 0.037 0.013 -0.251 -0.365 0.062 0.005
H16 2.301 -1.785 -0.642 0.019 0.008 0.003 -0.381 0.109 -0.545 0.004
H17 2.997 0.477 -2.593 0.004 0.010 0.025 -0.045 0.229 -0.228 0.002
H18 4.107 -0.266 -1.513 -0.029 0.002 -0.016 1.485 -0.593 0.203 0.024
H19 3.417 1.898 -0.650 0.010 -0.006 0.003 -0.320 -0.782 0.349 -0.001
H20 2.787 0.621 0.426 -0.035 0.000 -0.006 0.050 -0.769 1.819 0.006
H21 -0.898 2.337 -1.176 -0.001 0.026 -0.010 0.173 -0.246 0.281 0.005
H22 -2.944 1.599 0.012 0.003 -0.002 0.040 0.408 0.082 -0.378 0.007
H23 -1.154 -0.169 1.501 0.008 0.001 -0.005 -1.729 0.678 -0.278 0.006
H24 -3.951 -1.273 3.424 0.069 -0.002 -0.004 -2.260 -0.481 1.163 0.080
H25 -2.807 -2.106 2.405 0.037 0.018 -0.007 0.211 -1.536 -0.761 0.007
H26 -2.260 -0.940 3.590 0.019 -0.005 0.007 -0.912 -0.354 -0.914 0.011

Sum of the work: 0.758 eV. Energy above the relaxed shape: 0.757 eV

## N#C/C=N/C(=O)CCC#N

atom x y z dx dy dz Fx Fy Fz work
N1 -1.333 2.018 4.158 -0.013 0.036 -0.041 -1.474 2.913 3.572 0.011
C2 -1.021 1.320 3.340 -0.043 0.005 0.023 2.407 -3.769 -4.748 0.116
C3 -0.471 0.458 2.229 0.031 -0.012 -0.024 -1.326 1.350 1.618 0.048
N4 -1.091 0.527 1.118 -0.002 0.046 -0.007 0.842 -1.158 0.058 0.028
C5 -0.554 -0.417 0.150 0.010 0.003 -0.008 -0.252 0.697 0.498 0.002
O6 -0.351 -1.571 0.396 0.031 0.016 0.004 -0.031 -0.238 0.189 0.002
C7 -0.358 0.218 -1.166 -0.003 -0.002 0.024 0.293 -0.289 -1.729 0.021
C8 0.522 -0.644 -2.117 -0.012 -0.010 -0.030 1.523 1.419 2.615 0.055
C9 1.941 -0.679 -1.538 0.037 0.002 0.035 -5.041 -0.147 -2.350 0.135
N10 2.995 -0.677 -1.140 0.020 -0.001 -0.001 3.437 0.044 1.419 -0.034
H11 0.391 -0.160 2.507 0.030 -0.002 0.035 -0.268 0.049 -0.400 0.011
H12 0.059 1.208 -1.080 0.007 -0.013 -0.026 0.186 0.331 0.291 0.005
H13 -1.338 0.376 -1.626 0.003 0.034 0.015 -0.034 -0.135 0.104 0.002
H14 0.138 -1.613 -2.162 -0.011 0.038 -0.022 -0.421 -1.591 -0.062 0.027
H15 0.546 -0.221 -3.081 -0.011 0.001 0.013 0.160 0.523 -1.076 0.008

Sum of the work: 0.437 eV. Energy above the relaxed shape: 0.440 eV

## C=C(/C=C\O)CF

atom x y z dx dy dz Fx Fy Fz work
C1 1.683 -0.606 1.312 0.101 -0.155 0.118 -6.825 6.272 -4.398 1.090
C2 0.686 -0.087 0.313 0.107 0.096 -0.030 -1.838 -0.348 2.547 0.153
C3 -0.344 1.130 0.390 -0.186 0.054 -0.025 7.457 2.013 4.029 0.690
C4 -1.353 1.590 -0.363 -0.066 0.145 -0.151 3.640 0.158 4.731 0.466
O5 -2.014 0.777 -1.001 0.067 0.047 0.035 -5.132 -4.675 -4.890 0.367
C6 0.237 -0.931 -0.766 -0.067 0.231 -0.012 2.367 -7.423 -1.705 0.926
F7 -1.215 -1.689 -0.682 -0.225 0.022 -0.062 2.315 2.183 0.191 0.242
H8 1.882 0.182 1.947 0.021 -0.066 -0.022 1.069 0.815 1.897 0.037
H9 2.149 -1.449 1.149 0.007 -0.076 0.026 2.365 -4.055 -0.641 -0.154
H10 0.243 1.946 1.103 -0.019 0.119 0.031 -2.008 -1.722 -1.737 0.110
H11 -1.757 2.497 -0.008 -0.090 0.050 0.069 -0.670 1.297 -0.612 -0.041
H12 -1.888 -0.221 -0.830 -0.009 -0.010 0.134 0.182 1.746 -0.205 0.023
H13 0.328 -0.665 -1.834 -0.004 0.021 -0.101 -0.748 0.531 0.843 0.035
H14 0.962 -2.045 -0.747 -0.038 -0.051 -0.028 -2.174 3.207 -0.046 0.040

Sum of the work: 3.985 eV. Energy above the relaxed shape: 4.392 eV